# Calculated bond lengths and angles (gas phase, atoms numbered as in the SMILES, hydrogens last)

## COc1cc(F)cc(OC(F)(F)F)c1S

| bond | length (Å) |
| --- | --- |
| C1-O2 | 1.418 |
| O2-C3 | 1.354 |
| C3:C4 | 1.390 |
| C4:C5 | 1.386 |
| C5-F6 | 1.341 |
| C5:C7 | 1.376 |
| C7:C8 | 1.389 |
| C8-O9 | 1.395 |
| O9-C10 | 1.352 |
| C10-F11 | 1.335 |
| C10-F12 | 1.318 |
| C10-F13 | 1.329 |
| C8:C14 | 1.387 |
| C14-S15 | 1.756 |
| C14:C3 | 1.407 |

| angle | value (degrees) |
| --- | --- |
| C1-O2-C3 | 117.3 |
| O2-C3-C4 | 123.4 |
| O2-C3-C14 | 116.0 |
| C4-C3-C14 | 120.6 |
| C3-C4-C5 | 118.7 |
| C4-C5-F6 | 118.0 |
| C4-C5-C7 | 123.0 |
| F6-C5-C7 | 119.0 |
| C5-C7-C8 | 116.7 |
| C7-C8-O9 | 119.9 |
| C7-C8-C14 | 123.3 |
| O9-C8-C14 | 116.7 |
| C8-O9-C10 | 116.5 |
| O9-C10-F11 | 112.4 |

## COc1cc(F)ncc1S(=O)(=O)NCCC(C)(C)C

| bond | length (Å) |
| --- | --- |
| C1-O2 | 1.423 |
| O2-C3 | 1.340 |
| C3:C4 | 1.386 |
| C4:C5 | 1.391 |
| C5-F6 | 1.331 |
| C5:N7 | 1.304 |
| N7:C8 | 1.343 |
| C8:C9 | 1.382 |
| C9-S10 | 1.767 |
| S10=O11 | 1.423 |
| S10=O12 | 1.425 |
| S10-N13 | 1.621 |
| N13-C14 | 1.465 |
| C14-C15 | 1.523 |
| C15-C16 | 1.535 |
| C16-C17 | 1.528 |
| C16-C18 | 1.527 |
| C16-C19 | 1.528 |
| C9:C3 | 1.408 |

| angle | value (degrees) |
| --- | --- |
| C1-O2-C3 | 117.3 |
| O2-C3-C4 | 124.4 |
| O2-C3-C9 | 117.4 |
| C4-C3-C9 | 118.2 |
| C3-C4-C5 | 116.6 |
| C4-C5-F6 | 116.8 |
| C4-C5-N7 | 127.1 |
| F6-C5-N7 | 116.1 |
| C5-N7-C8 | 115.6 |
| N7-C8-C9 | 123.8 |
| C8-C9-S10 | 119.6 |
| C8-C9-C3 | 118.6 |
| S10-C9-C3 | 121.8 |
| C9-S10-O11 | 108.0 |

## COc1cc(N(C)C)c2c(n1)[C@@](NO)(S(N)(=O)=O)C2

| bond | length (Å) |
| --- | --- |
| C1-O2 | 1.423 |
| O2-C3 | 1.347 |
| C3:C4 | 1.405 |
| C4:C5 | 1.403 |
| C5-N6 | 1.367 |
| N6-C7 | 1.451 |
| N6-C8 | 1.448 |
| C5:C9 | 1.410 |
| C9:C10 | 1.367 |
| C10:N11 | 1.334 |
| C10-C12 | 1.510 |
| C12-N13 | 1.445 |
| N13-O14 | 1.439 |
| C12-S15 | 1.811 |
| S15-N16 | 1.631 |
| S15=O17 | 1.427 |
| S15=O18 | 1.430 |
| C12-C19 | 1.573 |
| N11:C3 | 1.332 |
| C19-C9 | 1.522 |

| angle | value (degrees) |
| --- | --- |
| C1-O2-C3 | 116.4 |
| O2-C3-C4 | 114.9 |
| O2-C3-N11 | 119.1 |
| C4-C3-N11 | 126.0 |
| C3-C4-C5 | 121.4 |
| C4-C5-N6 | 123.0 |
| C4-C5-C9 | 112.9 |
| N6-C5-C9 | 124.1 |
| C5-N6-C7 | 118.0 |
| C5-N6-C8 | 118.3 |
| C7-N6-C8 | 115.8 |
| C5-C9-C10 | 119.3 |
| C5-C9-C19 | 146.9 |
| C10-C9-C19 | 93.7 |

## COc1cc(N(C=O)[C@@H]2CCC[C@@H]3C[C@@H](Cl)C[C@@H]32)co1

| bond | length (Å) |
| --- | --- |
| C1-O2 | 1.421 |
| O2-C3 | 1.330 |
| C3:C4 | 1.358 |
| C4:C5 | 1.444 |
| C5-N6 | 1.408 |
| N6-C7 | 1.368 |
| C7=O8 | 1.214 |
| N6-C9 | 1.470 |
| C9-C10 | 1.522 |
| C10-C11 | 1.526 |
| C11-C12 | 1.524 |
| C12-C13 | 1.528 |
| C13-C14 | 1.527 |
| C14-C15 | 1.534 |
| C15-Cl16 | 1.795 |
| C15-C17 | 1.542 |
| C17-C18 | 1.537 |
| C5:C19 | 1.355 |
| C19:O20 | 1.370 |
| O20:C3 | 1.344 |
| C18-C9 | 1.529 |
| C18-C13 | 1.538 |

| angle | value (degrees) |
| --- | --- |
| C1-O2-C3 | 113.4 |
| O2-C3-C4 | 134.5 |
| O2-C3-O20 | 113.2 |
| C4-C3-O20 | 112.2 |
| C3-C4-C5 | 104.4 |
| C4-C5-N6 | 127.6 |
| C4-C5-C19 | 106.8 |
| N6-C5-C19 | 125.5 |
| C5-N6-C7 | 118.8 |
| C5-N6-C9 | 122.9 |
| C7-N6-C9 | 117.7 |
| N6-C7-O8 | 124.5 |
| N6-C9-C10 | 113.0 |
| N6-C9-C18 | 111.7 |